Computed deprotonation enthalpies (gas phase, 298.15 K, machine-learned potential, ±0.6 kcal/mol):

CSCNS(=O)(=O)c1cccc([N+](=O)[O-])c1:

ion formed,atom,deprotonation enthalpy (kcal/mol)
CSC[N-]S(=O)(=O)c1cccc([N+](=O)[O-])c1,N,328.3

C=CSC(C=C)OC(C)=O:

ion formed,atom,deprotonation enthalpy (kcal/mol)
C=CSC(C=C)OC([CH2-])=O,C,360.4

CN(C)CC#CCC=O:

ion formed,atom,deprotonation enthalpy (kcal/mol)
CN(C)CC#C[CH-]C=O,C,345.3

COC1CNCC2CCCCC21C(=O)Nc1ncn[nH]1:

ion formed,atom,deprotonation enthalpy (kcal/mol)
COC1CNCC2CCCCC21C(=O)[N-]c1ncn[nH]1,N,333.2
COC1CNCC2CCCCC21C(=O)Nc1ncn[n-]1,N,346.2
COC1C[N-]CC2CCCCC21C(=O)Nc1ncn[nH]1,N,377.0